**Reaction energies, computed (gas phase, 298.15 K, ±2 kJ/mol)**

{"reaction": "C=CN1CCN(S)CC1 + O (water) = OCCN1CCN(S)CC1", "reaction_enthalpy_kj_per_mol": -1.0}
{"reaction": "C=CN1CCN(S)CC1 + Cl (hydrogen chloride) = SN1CCN(CCCl)CC1", "reaction_enthalpy_kj_per_mol": -37.1}
{"reaction": "COCC(O)CCN + C (methane) = CCN (ethylamine) + COCC(C)O", "reaction_enthalpy_kj_per_mol": 13.7}
{"reaction": "COCC(O)CCN + C (methane) = CCCN + COCCO", "reaction_enthalpy_kj_per_mol": 32.5}
{"reaction": "NCCF + ClCl (chlorine) = NCC(F)Cl + Cl (hydrogen chloride)", "reaction_enthalpy_kj_per_mol": -133.3}
{"reaction": "NCCF + C (methane) = CCF + CN (methylamine)", "reaction_enthalpy_kj_per_mol": 19.2}